**Tautomers, calculated (gas phase, 298.15 K, ±0.5 kcal/mol)**

| tautomer A | tautomer B | ΔH (A to B) (kcal/mol) | ΔG (A to B) (kcal/mol) | B at equilibrium (%) |
| --- | --- | --- | --- | --- |
| CC(=O)OC=CCl | C=C(O)OC=CCl | 26.2 | 26.7 | <1 |
| COCC(=O)c1cccc(N(C)C)c1 | COC=C(O)c1cccc(N(C)C)c1 | 6.7 | 6.5 | <1 |